## Bonds broken and formed (computed, gas phase, 298.15 K, bond dissociation enthalpies in kJ/mol, from a machine-learned potential, ±2 kJ/mol)

CC(C)(C)N1CCC(F)C1 + O (water) → CC(C)(C)O (tert-butanol) + FC1CCNC1
Broken: C-N in CC(C)(C)N1CCC(F)C1 313, O-H in O (water) 496
Formed: C-O in CC(C)(C)O (tert-butanol) 402, N-H in FC1CCNC1 384
ΔH = 809 - 786 = 23 kJ/mol

CC(C)(C)N1CCC([N+](=O)[O-])C1 + ClCl (chlorine) → CC(C)(C)Cl + O=[N+]([O-])C1CCN(Cl)C1
Broken: C-N in CC(C)(C)N1CCC([N+](=O)[O-])C1 315, Cl-Cl in ClCl (chlorine) 242
Formed: C-Cl in CC(C)(C)Cl 357, N-Cl in O=[N+]([O-])C1CCN(Cl)C1 231
ΔH = 557 - 588 = -31 kJ/mol

CC(C)C1CCN(C#N)C1 + ClCl (chlorine) → Cl (hydrogen chloride) + CC(C)(Cl)C1CCN(C#N)C1
Broken: H-C in CC(C)C1CCN(C#N)C1 409, Cl-Cl in ClCl (chlorine) 242
Formed: H-Cl in Cl (hydrogen chloride) 431, C-Cl in CC(C)(Cl)C1CCN(C#N)C1 355
ΔH = 651 - 786 = -135 kJ/mol